**Computed torsional energies (isolated molecules, the rest relaxed at each angle, atoms numbered as in the SMILES, hydrogens last, machine-learned potential, ±0.1 kcal/mol)**

CC(=O)C[C@@H](C)Br:

{"c1_c2_c4_c5_angle_degrees": -120, "torsional_energy_kcal_per_mol": 5.0}
{"c1_c2_c4_c5_angle_degrees": -60, "torsional_energy_kcal_per_mol": 1.5}
{"c1_c2_c4_c5_angle_degrees": 0, "torsional_energy_kcal_per_mol": 2.7}
{"c1_c2_c4_c5_angle_degrees": 60, "torsional_energy_kcal_per_mol": 2.7}
{"c1_c2_c4_c5_angle_degrees": 120, "torsional_energy_kcal_per_mol": 0.1}
{"c1_c2_c4_c5_angle_degrees": 180, "torsional_energy_kcal_per_mol": 0.9}

CBCc1ccco1:

{"c1_b2_c3_c4_angle_degrees": -120, "torsional_energy_kcal_per_mol": 1.2}
{"c1_b2_c3_c4_angle_degrees": -60, "torsional_energy_kcal_per_mol": 1.5}
{"c1_b2_c3_c4_angle_degrees": 0, "torsional_energy_kcal_per_mol": 0.0}
{"c1_b2_c3_c4_angle_degrees": 60, "torsional_energy_kcal_per_mol": 1.5}
{"c1_b2_c3_c4_angle_degrees": 120, "torsional_energy_kcal_per_mol": 1.2}
{"c1_b2_c3_c4_angle_degrees": 180, "torsional_energy_kcal_per_mol": 1.0}